# Computed reaction energies (gas phase, 298.15 K, from a machine-learned potential, ±3 kJ/mol)

{"reaction": "O=CC(O)C(=O)OCC(F)(F)F + OO = O=C(O)C(O)C(=O)OCC(F)(F)F + O", "type": "oxidation of the C(=O)-H group with hydrogen peroxide", "reaction_enthalpy_kj_per_mol": -363}
{"reaction": "O=CC(O)C(=O)OCC(F)(F)F + C#N = N#CC(O)C(O)C(=O)OCC(F)(F)F", "type": "addition of hydrogen cyanide to the carbonyl group", "reaction_enthalpy_kj_per_mol": -69}
{"reaction": "O=CC(O)C(=O)OCC(F)(F)F + O = O=CC(O)C(=O)O + OCC(F)(F)F", "type": "hydrolysis of the C(=O)-O bond", "reaction_enthalpy_kj_per_mol": -4}
{"reaction": "O=CC(O)C(=O)OCC(F)(F)F + C = CC(F)(F)F + COC(=O)C(O)C=O", "type": "exchange of groups with methane", "reaction_enthalpy_kj_per_mol": -9}
{"reaction": "O=CC(O)C(=O)OCC(F)(F)F + NO = O=C(OCC(F)(F)F)C(O)C=NO + O", "type": "oxime formation", "reaction_enthalpy_kj_per_mol": -56}
{"reaction": "O=CC(O)C(=O)OCC(F)(F)F + [H][H] = O=C(OCC(F)(F)F)C(O)CO", "type": "hydrogenation of the C=O bond", "reaction_enthalpy_kj_per_mol": -96}
{"reaction": "O=CC(O)C(=O)OCC(F)(F)F + CO = COC(O)C(O)C(=O)OCC(F)(F)F", "type": "addition of methanol to the carbonyl group", "reaction_enthalpy_kj_per_mol": -64}
{"reaction": "O=CC(O)C(=O)OCC(F)(F)F + C = CC=O + O=C(CO)OCC(F)(F)F", "type": "exchange of groups with methane", "reaction_enthalpy_kj_per_mol": 5}
{"reaction": "O=CC(O)C(=O)OCC1CC1 = O=CC(=O)C(=O)OCC1CC1 + [H][H]", "type": "loss of hydrogen from the alcohol", "reaction_enthalpy_kj_per_mol": 116}
{"reaction": "O=CC(O)C(=O)OCC1CC1 + OO = O=C(O)C(O)C(=O)OCC1CC1 + O", "type": "oxidation of the C(=O)-H group with hydrogen peroxide", "reaction_enthalpy_kj_per_mol": -368}
{"reaction": "O=CC(O)C(=O)OCC1CC1 + C = CC(=O)OCC1CC1 + O=CCO", "type": "exchange of groups with methane", "reaction_enthalpy_kj_per_mol": 5}
{"reaction": "O=CC(O)C(=O)OCC1CC1 + CN = CN=CC(O)C(=O)OCC1CC1 + O", "type": "imine formation with methylamine", "reaction_enthalpy_kj_per_mol": -25}
{"reaction": "O=CC(O)C(=O)OCC1CC1 + C = CC=O + O=C(CO)OCC1CC1", "type": "exchange of groups with methane", "reaction_enthalpy_kj_per_mol": 7}
{"reaction": "O=CC(O)C(=O)OCC1CC1 + CO = COC(O)C(O)C(=O)OCC1CC1", "type": "addition of methanol to the carbonyl group", "reaction_enthalpy_kj_per_mol": -65}
{"reaction": "O=CC(O)C(=O)OCC1CC1 + [H][H] = O=C(OCC1CC1)C(O)CO", "type": "hydrogenation of the C=O bond", "reaction_enthalpy_kj_per_mol": -95}
{"reaction": "O=CC(O)C(=O)OCC1CC1 + O = O=CC(O)C(=O)O + OCC1CC1", "type": "hydrolysis of the C(=O)-O bond", "reaction_enthalpy_kj_per_mol": 12}
{"reaction": "O=CC(O)C(=O)OCCO + NO = O=C(OCCO)C(O)C=NO + O", "type": "oxime formation", "reaction_enthalpy_kj_per_mol": -43}
{"reaction": "O=CC(O)C(=O)OCCO + CO = COC(O)C(O)C(=O)OCCO", "type": "addition of methanol to the carbonyl group", "reaction_enthalpy_kj_per_mol": -68}
{"reaction": "O=CC(O)C(=O)OCCO + [H][H] = O=C(OCCO)C(O)CO", "type": "hydrogenation of the C=O bond", "reaction_enthalpy_kj_per_mol": -86}
{"reaction": "O=CC(O)C(=O)OCCO + OO = O=C(O)C(O)C(=O)OCCO + O", "type": "oxidation of the C(=O)-H group with hydrogen peroxide", "reaction_enthalpy_kj_per_mol": -360}
{"reaction": "O=CC(O)C(=O)OCCO + C#N = N#CC(O)C(O)C(=O)OCCO", "type": "addition of hydrogen cyanide to the carbonyl group", "reaction_enthalpy_kj_per_mol": -66}
{"reaction": "O=CC(O)C(=O)OCCO + O = O=CC(O)C(=O)O + OCCO", "type": "hydrolysis of the C(=O)-O bond", "reaction_enthalpy_kj_per_mol": 16}
{"reaction": "O=CC(O)C(=O)OCCO + O = O=C(OCCO)C(O)C(O)O", "type": "hydration of the carbonyl group", "reaction_enthalpy_kj_per_mol": -31}
{"reaction": "O=CC(O)C(=O)OCCO + ClCl = O=CC(O)C(=O)OCC(O)Cl + Cl", "type": "chlorination of a saturated carbon", "reaction_enthalpy_kj_per_mol": -130}
{"reaction": "O=CC(O)C(=O)OCCl + ClCl = O=CC(O)C(=O)OC(Cl)Cl + Cl", "type": "chlorination of a saturated carbon", "reaction_enthalpy_kj_per_mol": -104}
{"reaction": "O=CC(O)C(=O)OCCl = O=CC(=O)C(=O)OCCl + [H][H]", "type": "loss of hydrogen from the alcohol", "reaction_enthalpy_kj_per_mol": 125}
{"reaction": "O=CC(O)C(=O)OCCl + O = O=C(OCCl)C(O)C(O)O", "type": "hydration of the carbonyl group", "reaction_enthalpy_kj_per_mol": -43}
{"reaction": "O=CC(O)C(=O)OCCl + O = O=CC(O)C(=O)OCO + Cl", "type": "exchange of chlorine for hydroxyl", "reaction_enthalpy_kj_per_mol": -12}
{"reaction": "O=CC(O)C(=O)OCCl + CO = COC(O)C(O)C(=O)OCCl", "type": "addition of methanol to the carbonyl group", "reaction_enthalpy_kj_per_mol": -65}
{"reaction": "O=CC(O)C(=O)OCCl + CN = CN=CC(O)C(=O)OCCl + O", "type": "imine formation with methylamine", "reaction_enthalpy_kj_per_mol": -31}
{"reaction": "O=CC(O)C(=O)OCCl + [H][H] = O=C(OCCl)C(O)CO", "type": "hydrogenation of the C=O bond", "reaction_enthalpy_kj_per_mol": -96}
{"reaction": "O=CC(O)C(=O)OCCl + OO = O=C(O)C(O)C(=O)OCCl + O", "type": "oxidation of the C(=O)-H group with hydrogen peroxide", "reaction_enthalpy_kj_per_mol": -364}
{"reaction": "O=CC(O)C(=O)OCF + C#N = N#CC(O)C(O)C(=O)OCF", "type": "addition of hydrogen cyanide to the carbonyl group", "reaction_enthalpy_kj_per_mol": -68}
{"reaction": "O=CC(O)C(=O)OCF + OO = O=C(O)C(O)C(=O)OCF + O", "type": "oxidation of the C(=O)-H group with hydrogen peroxide", "reaction_enthalpy_kj_per_mol": -364}
{"reaction": "O=CC(O)C(=O)OCF + C = C=O + CC(O)C(=O)OCF", "type": "exchange of groups with methane", "reaction_enthalpy_kj_per_mol": 24}
{"reaction": "O=CC(O)C(=O)OCF = O=CC(=O)C(=O)OCF + [H][H]", "type": "loss of hydrogen from the alcohol", "reaction_enthalpy_kj_per_mol": 119}
{"reaction": "O=CC(O)C(=O)OCF + [H][H] = O=C(OCF)C(O)CO", "type": "hydrogenation of the C=O bond", "reaction_enthalpy_kj_per_mol": -96}
{"reaction": "O=CC(O)C(=O)OCF + ClCl = O=CC(O)C(=O)OC(F)Cl + Cl", "type": "chlorination of a saturated carbon", "reaction_enthalpy_kj_per_mol": -117}
{"reaction": "O=CC(O)C(=O)OCF + CO = COC(O)C(O)C(=O)OCF", "type": "addition of methanol to the carbonyl group", "reaction_enthalpy_kj_per_mol": -65}
{"reaction": "O=CC(O)C(=O)OCF + O = O=CC(O)C(=O)O + OCF", "type": "hydrolysis of the C(=O)-O bond", "reaction_enthalpy_kj_per_mol": -12}
{"reaction": "O=CC(O)C(=O)OC[N+](=O)[O-] + OO = O=C(O)C(O)C(=O)OC[N+](=O)[O-] + O", "type": "oxidation of the C(=O)-H group with hydrogen peroxide", "reaction_enthalpy_kj_per_mol": -361}
{"reaction": "O=CC(O)C(=O)OC[N+](=O)[O-] + CN = CN=CC(O)C(=O)OC[N+](=O)[O-] + O", "type": "imine formation with methylamine", "reaction_enthalpy_kj_per_mol": -26}
{"reaction": "O=CC(O)C(=O)OC[N+](=O)[O-] + NO = O=C(OC[N+](=O)[O-])C(O)C=NO + O", "type": "oxime formation", "reaction_enthalpy_kj_per_mol": -53}
{"reaction": "O=CC(O)C(=O)OC[N+](=O)[O-] + ClCl = O=CC(O)(Cl)C(=O)OC[N+](=O)[O-] + Cl", "type": "chlorination of a saturated carbon", "reaction_enthalpy_kj_per_mol": -115}
{"reaction": "O=CC(O)C(=O)OC[N+](=O)[O-] + O = O=CC(O)C(=O)O + O=[N+]([O-])CO", "type": "hydrolysis of the C(=O)-O bond", "reaction_enthalpy_kj_per_mol": -10}
{"reaction": "O=CC(O)C(=O)OC[N+](=O)[O-] + ClCl = O=CC(O)C(=O)OC(Cl)[N+](=O)[O-] + Cl", "type": "chlorination of a saturated carbon", "reaction_enthalpy_kj_per_mol": -94}
{"reaction": "O=CC(O)C(=O)OC[N+](=O)[O-] + O = O=C(OC[N+](=O)[O-])C(O)C(O)O", "type": "hydration of the carbonyl group", "reaction_enthalpy_kj_per_mol": -45}
{"reaction": "O=CC(O)C(=O)OC[N+](=O)[O-] + C = CC(=O)OC[N+](=O)[O-] + O=CCO", "type": "exchange of groups with methane", "reaction_enthalpy_kj_per_mol": -1}
{"reaction": "O=CCOC(=O)C(O)C(=O)O + NO = O=C(O)C(O)C(=O)OCC=NO + O", "type": "oxime formation", "reaction_enthalpy_kj_per_mol": -56}
{"reaction": "O=CCOC(=O)C(O)C(=O)O + [H][H] = O=C(O)C(O)C(=O)OCCO", "type": "hydrogenation of the C=O bond", "reaction_enthalpy_kj_per_mol": -89}
{"reaction": "O=CCOC(=O)C(O)C(=O)O + ClCl = O=CCOC(=O)C(O)(Cl)C(=O)O + Cl", "type": "chlorination of a saturated carbon", "reaction_enthalpy_kj_per_mol": -106}
{"reaction": "O=CCOC(=O)C(O)C(=O)O + CN = CNC(=O)C(O)C(=O)OCC=O + O", "type": "condensation of the acid with methylamine", "reaction_enthalpy_kj_per_mol": -46}
{"reaction": "O=CCOC(=O)C(O)C(=O)O + OO = O=C(O)COC(=O)C(O)C(=O)O + O", "type": "oxidation of the C(=O)-H group with hydrogen peroxide", "reaction_enthalpy_kj_per_mol": -371}
{"reaction": "O=CCOC(=O)C(O)C(=O)O = O=CCOC(=O)C(=O)C(=O)O + [H][H]", "type": "loss of hydrogen from the alcohol", "reaction_enthalpy_kj_per_mol": 120}
{"reaction": "O=CCOC(=O)C(O)C(=O)O + CO = COC(=O)C(O)C(=O)OCC=O + O", "type": "esterification with methanol", "reaction_enthalpy_kj_per_mol": -25}
{"reaction": "O=CCOC(=O)C(O)C(=O)O + C = CC(=O)O + O=CCOC(=O)CO", "type": "exchange of groups with methane", "reaction_enthalpy_kj_per_mol": -2}
{"reaction": "O=CCOC(=O)C(O)C(F)(F)F + O = O=C(O)C(O)C(F)(F)F + O=CCO", "type": "hydrolysis of the C(=O)-O bond", "reaction_enthalpy_kj_per_mol": 5}
{"reaction": "O=CCOC(=O)C(O)C(F)(F)F + C = CC(F)(F)F + O=CCOC(=O)CO", "type": "exchange of groups with methane", "reaction_enthalpy_kj_per_mol": -11}
{"reaction": "O=CCOC(=O)C(O)C(F)(F)F + CO = COC(O)COC(=O)C(O)C(F)(F)F", "type": "addition of methanol to the carbonyl group", "reaction_enthalpy_kj_per_mol": -61}
{"reaction": "O=CCOC(=O)C(O)C(F)(F)F + OO = O=C(O)COC(=O)C(O)C(F)(F)F + O", "type": "oxidation of the C(=O)-H group with hydrogen peroxide", "reaction_enthalpy_kj_per_mol": -369}
{"reaction": "O=CCOC(=O)C(O)C(F)(F)F + C = CC(O)C(F)(F)F + O=CCOC=O", "type": "exchange of groups with methane", "reaction_enthalpy_kj_per_mol": 15}
{"reaction": "O=CCOC(=O)C(O)C(F)(F)F + ClCl = O=CCOC(=O)C(O)(Cl)C(F)(F)F + Cl", "type": "chlorination of a saturated carbon", "reaction_enthalpy_kj_per_mol": -107}
{"reaction": "O=CCOC(=O)C(O)C(F)(F)F + CN = CN=CCOC(=O)C(O)C(F)(F)F + O", "type": "imine formation with methylamine", "reaction_enthalpy_kj_per_mol": -25}
{"reaction": "O=CCOC(=O)C(O)C(F)(F)F + NO = O=C(OCC=NO)C(O)C(F)(F)F + O", "type": "oxime formation", "reaction_enthalpy_kj_per_mol": -56}
{"reaction": "O=CCOC(=O)C(O)C=O + C = CC=O + O=CCOC(=O)CO", "type": "exchange of groups with methane", "reaction_enthalpy_kj_per_mol": 9}
{"reaction": "O=CCOC(=O)C(O)C=O + O = O=CC(O)C(=O)OCC(O)O", "type": "hydration of the carbonyl group", "reaction_enthalpy_kj_per_mol": -38}
{"reaction": "O=CCOC(=O)C(O)C=O + [H][H] = O=CCOC(=O)C(O)CO", "type": "hydrogenation of the C=O bond", "reaction_enthalpy_kj_per_mol": -94}
{"reaction": "O=CCOC(=O)C(O)C=O + O = O=CC(O)C(=O)O + O=CCO", "type": "hydrolysis of the C(=O)-O bond", "reaction_enthalpy_kj_per_mol": -3}
{"reaction": "O=CCOC(=O)C(O)C=O + [H][H] = O=CC(O)C(=O)OCCO", "type": "hydrogenation of the C=O bond", "reaction_enthalpy_kj_per_mol": -90}
{"reaction": "O=CCOC(=O)C(O)C=O + CO = COC(O)C(O)C(=O)OCC=O", "type": "addition of methanol to the carbonyl group", "reaction_enthalpy_kj_per_mol": -66}
{"reaction": "O=CCOC(=O)C(O)C=O + CN = CN=CCOC(=O)C(O)C=O + O", "type": "imine formation with methylamine", "reaction_enthalpy_kj_per_mol": -20}
{"reaction": "O=CCOC(=O)C(O)C=O + C#N = N#CC(O)COC(=O)C(O)C=O", "type": "addition of hydrogen cyanide to the carbonyl group", "reaction_enthalpy_kj_per_mol": -65}
{"reaction": "O=CCOC(=O)C(O)Cl + ClCl = O=CCOC(=O)C(O)(Cl)Cl + Cl", "type": "chlorination of a saturated carbon", "reaction_enthalpy_kj_per_mol": -100}
{"reaction": "O=CCOC(=O)C(O)Cl + O = O=CCOC(=O)C(O)O + Cl", "type": "exchange of chlorine for hydroxyl", "reaction_enthalpy_kj_per_mol": 2}
{"reaction": "O=CCOC(=O)C(O)Cl + C#N = N#CC(O)COC(=O)C(O)Cl", "type": "addition of hydrogen cyanide to the carbonyl group", "reaction_enthalpy_kj_per_mol": -59}
{"reaction": "O=CCOC(=O)C(O)Cl + O = O=C(O)C(O)Cl + O=CCO", "type": "hydrolysis of the C(=O)-O bond", "reaction_enthalpy_kj_per_mol": 4}
{"reaction": "O=CCOC(=O)C(O)Cl + CO = COC(O)COC(=O)C(O)Cl", "type": "addition of methanol to the carbonyl group", "reaction_enthalpy_kj_per_mol": -61}
{"reaction": "O=CCOC(=O)C(O)Cl = O=CCOC(=O)C(=O)Cl + [H][H]", "type": "loss of hydrogen from the alcohol", "reaction_enthalpy_kj_per_mol": 85}
{"reaction": "O=CCOC(=O)C(O)Cl + NO = O=C(OCC=NO)C(O)Cl + O", "type": "oxime formation", "reaction_enthalpy_kj_per_mol": -56}
{"reaction": "O=CCOC(=O)C(O)Cl + O = O=C(OCC(O)O)C(O)Cl", "type": "hydration of the carbonyl group", "reaction_enthalpy_kj_per_mol": -41}
{"reaction": "O=CCOC(=O)C(O)S + ClCl = O=CCOC(=O)C(O)(S)Cl + Cl", "type": "chlorination of a saturated carbon", "reaction_enthalpy_kj_per_mol": -110}
{"reaction": "O=CCOC(=O)C(O)S + O = O=C(O)C(O)S + O=CCO", "type": "hydrolysis of the C(=O)-O bond", "reaction_enthalpy_kj_per_mol": 5}
{"reaction": "O=CCOC(=O)C(O)S + OO = O=C(O)COC(=O)C(O)S + O", "type": "oxidation of the C(=O)-H group with hydrogen peroxide", "reaction_enthalpy_kj_per_mol": -369}
{"reaction": "O=CCOC(=O)C(O)S + O = O=C(OCC(O)O)C(O)S", "type": "hydration of the carbonyl group", "reaction_enthalpy_kj_per_mol": -37}
{"reaction": "O=CCOC(=O)C(O)S + C#N = N#CC(O)COC(=O)C(O)S", "type": "addition of hydrogen cyanide to the carbonyl group", "reaction_enthalpy_kj_per_mol": -63}
{"reaction": "O=CCOC(=O)C(O)S + NO = O=C(OCC=NO)C(O)S + O", "type": "oxime formation", "reaction_enthalpy_kj_per_mol": -55}
{"reaction": "O=CCOC(=O)C(O)S + C = CC(=O)OCC=O + OCS", "type": "exchange of groups with methane", "reaction_enthalpy_kj_per_mol": 9}
{"reaction": "O=CCOC(=O)C(O)S + C = CC=O + COC(=O)C(O)S", "type": "exchange of groups with methane", "reaction_enthalpy_kj_per_mol": 6}
{"reaction": "CC(=O)C(O)COP(=O)(O)O + C = CC(=O)C(C)O + COP(=O)(O)O", "type": "exchange of groups with methane", "reaction_enthalpy_kj_per_mol": 36}
{"reaction": "CC(=O)C(O)COP(=O)(O)O + O = CC(O)(O)C(O)COP(=O)(O)O", "type": "hydration of the carbonyl group", "reaction_enthalpy_kj_per_mol": -28}
{"reaction": "CC(=O)C(O)COP(=O)(O)O + C#N = CC(O)(C#N)C(O)COP(=O)(O)O", "type": "addition of hydrogen cyanide to the carbonyl group", "reaction_enthalpy_kj_per_mol": -45}
{"reaction": "CC(=O)C(O)COP(=O)(O)O = CC(=O)C(=O)COP(=O)(O)O + [H][H]", "type": "loss of hydrogen from the alcohol", "reaction_enthalpy_kj_per_mol": 97}
{"reaction": "CC(=O)C(O)COP(=O)(O)O + ClCl = CC(=O)C(O)(Cl)COP(=O)(O)O + Cl", "type": "chlorination of a saturated carbon", "reaction_enthalpy_kj_per_mol": -124}
{"reaction": "CC(=O)C(O)COP(=O)(O)O + O = CC(=O)C(O)CO + O=P(O)(O)O", "type": "hydrolysis of the phosphate", "reaction_enthalpy_kj_per_mol": 19}
{"reaction": "CC(=O)C(O)COP(=O)(O)O + CN = CN=C(C)C(O)COP(=O)(O)O + O", "type": "imine formation with methylamine", "reaction_enthalpy_kj_per_mol": -10}
{"reaction": "CC(=O)C(O)COP(=O)(O)O = CC(=O)C=COP(=O)(O)O + O", "type": "loss of water", "reaction_enthalpy_kj_per_mol": 49}